# Enthalpies of isomers, calculated (gas phase, 298.15 K)

## C7H12ClNO (±0.2 kcal/mol)

isomer                  enthalpy above the lowest of these (kcal/mol)
C=C[C@@H](CCl)O/C=C/CN  0.0
C=C[C@@H](CCl)O/C=C\CN  0.6

## C6H10F2O (±0.4 kcal/mol)

isomer                  enthalpy above the lowest of these (kcal/mol)
C=C[C@@H](CO)CC(F)F     16.8
CCCO/C=C/C(F)F          21.2
CO[C@@H]1CC[C@H]1C(F)F  27.7
O[C@@H]1CCC[C@H]1C(F)F  0.0

## C14H20N2O2S (±0.3 kcal/mol)

isomer                                       enthalpy above the lowest of these (kcal/mol)
C=C[C@@H](CO)[C@H]1Cc2ncnc(C)c2S[C@H]1OCC    0.4
C=C[C@@H](CO)[C@@H]1Cc2ncnc(C)c2S[C@H]1OCC   0.0
C=C[C@@H](CO)[C@H]1Cc2ncnc(C)c2S[C@@H]1OCC   3.7
C=C[C@@H](CO)[C@@H]1Cc2ncnc(C)c2S[C@@H]1OCC  0.1

## C4H6N2OS (±0.4 kcal/mol)

isomer        enthalpy above the lowest of these (kcal/mol)
COCc1ncns1    0.0
Nc1csc(NO)c1  30.1
OCCc1nncs1    2.8

## C8H10O (±0.4 kcal/mol)

isomer                enthalpy above the lowest of these (kcal/mol)
C#CC[C@@H]1C=C(CO)C1  30.5
C1=CC(C2CC2)C=CO1     0.0
C=CO[C@@H](C#CC)C=C   28.4

## C16H24 (±0.3 kcal/mol)

isomer                            enthalpy above the lowest of these (kcal/mol)
CC(C)[C@@H]1CCCC[C@@H]1Cc1ccccc1  4.2
CC(C)[C@@H]1CCCC[C@H]1Cc1ccccc1   0.0

## C5H9NO3 (±0.19 kcal/mol)

isomer           enthalpy above the lowest of these (kcal/mol)
CC(=O)O/N=C\CCO  2.3
CC(=O)O/N=C/CCO  0.0

## C20H16O3 (±1 kcal/mol)

isomer                                      enthalpy above the lowest of these (kcal/mol)
C#Cc1ccc([C@@H](C)COC(=O)c2ccc3cocc3c2)cc1  43.3
O=C(Oc1ccccc1)c1ccccc1COc1ccccc1            0.0